Calculated enthalpies of homolysis (gas phase, 298.15 K, ±0.8 kcal/mol)

**CC(C)(C[Si](C)(C)C(N)C(C)(C)CNN)c1cnc(CCO)o1**

bond: radicals formed; enthalpy of homolysis (kcal/mol)
C-C: [CH3] (methyl radical) + C[C](C[Si](C)(C)C(N)C(C)(C)CNN)c1cnc(CCO)o1; 70.8
C-C: C[C](C)c1cnc(CCO)o1 + [CH2][Si](C)(C)C(N)C(C)(C)CNN; 67.6
C-Si: [CH2]C(C)(C)c1cnc(CCO)o1 + C[Si](C)C(N)C(C)(C)CNN; 86.4
C-Si: C[Si](CC(C)(C)c1cnc(CCO)o1)C(N)C(C)(C)CNN + [CH3] (methyl radical); 87.9
C-Si: C[Si](C)CC(C)(C)c1cnc(CCO)o1 + CC(C)([CH]N)CNN; 73.0
C-N: CC(C)([CH][Si](C)(C)CC(C)(C)c1cnc(CCO)o1)CNN + [NH2] (amino radical); 75.2
C-C: CC(C)(C[Si](C)(C)[CH]N)c1cnc(CCO)o1 + C[C](C)CNN; 65.2
C-C: C[C](CNN)C(N)[Si](C)(C)CC(C)(C)c1cnc(CCO)o1 + [CH3] (methyl radical); 78.4
C-C: C[C](C)C(N)[Si](C)(C)CC(C)(C)c1cnc(CCO)o1 + [CH2]NN; 71.2
C-N: [CH2]C(C)(C)C(N)[Si](C)(C)CC(C)(C)c1cnc(CCO)o1 + [NH]N; 64.4
N-N: CC(C)(C[Si](C)(C)C(N)C(C)(C)C[NH])c1cnc(CCO)o1 + [NH2] (amino radical); 59.2
C-C: C[C](C)C[Si](C)(C)C(N)C(C)(C)CNN + OCCc1nc[c]o1; 106.2
C-C: CC(C)(C[Si](C)(C)C(N)C(C)(C)CNN)c1cn[c]o1 + [CH2]CO; 111.9
C-C: [CH2]c1ncc(C(C)(C)C[Si](C)(C)C(N)C(C)(C)CNN)o1 + [CH2]O; 74.8
C-O: [CH2]Cc1ncc(C(C)(C)C[Si](C)(C)C(N)C(C)(C)CNN)o1 + [OH] (hydroxyl radical); 97.3
C-H: [CH2]C(C)(C[Si](C)(C)C(N)C(C)(C)CNN)c1cnc(CCO)o1 + [H] (hydrogen atom); 103.1
C-H: CC(C)([CH][Si](C)(C)C(N)C(C)(C)CNN)c1cnc(CCO)o1 + [H] (hydrogen atom); 94.8
C-H: [CH2][Si](C)(CC(C)(C)c1cnc(CCO)o1)C(N)C(C)(C)CNN + [H] (hydrogen atom); 100.4
C-H: CC(C)(CNN)[C](N)[Si](C)(C)CC(C)(C)c1cnc(CCO)o1 + [H] (hydrogen atom); 82.5
N-H: CC(C)(C[Si](C)(C)C([NH])C(C)(C)CNN)c1cnc(CCO)o1 + [H] (hydrogen atom); 91.2
C-H: [CH2]C(C)(CNN)C(N)[Si](C)(C)CC(C)(C)c1cnc(CCO)o1 + [H] (hydrogen atom); 92.4
C-H: CC(C)(C[Si](C)(C)C(N)C(C)(C)[CH]NN)c1cnc(CCO)o1 + [H] (hydrogen atom); 91.1
N-H: CC(C)(C[Si](C)(C)C(N)C(C)(C)C[N]N)c1cnc(CCO)o1 + [H] (hydrogen atom); 77.4
N-H: CC(C)(C[Si](C)(C)C(N)C(C)(C)CN[NH])c1cnc(CCO)o1 + [H] (hydrogen atom); 77.9
C-H: CC(C)(C[Si](C)(C)C(N)C(C)(C)CNN)c1[c]nc(CCO)o1 + [H] (hydrogen atom); 119.1
C-H: CC(C)(C[Si](C)(C)C(N)C(C)(C)CNN)c1cnc([CH]CO)o1 + [H] (hydrogen atom); 84.1
C-H: CC(C)(C[Si](C)(C)C(N)C(C)(C)CNN)c1cnc(C[CH]O)o1 + [H] (hydrogen atom); 94.9
O-H: CC(C)(C[Si](C)(C)C(N)C(C)(C)CNN)c1cnc(CC[O])o1 + [H] (hydrogen atom); 106.5

**CC(C)(C[Si](C)(C)C)C1(O)Cc2nscc2C(CO)(B(O)O)S1**

C-C: [CH3] (methyl radical) + C[C](C[Si](C)(C)C)C1(O)Cc2nscc2C(CO)(B(O)O)S1; 79.7
C-C: C[C](C)C1(O)Cc2nscc2C(CO)(B(O)O)S1 + [CH2][Si](C)(C)C; 80.2
C-Si: [CH2]C(C)(C)C1(O)Cc2nscc2C(CO)(B(O)O)S1 + C[Si](C)C; 88.1
C-Si: C[Si](C)CC(C)(C)C1(O)Cc2nscc2C(CO)(B(O)O)S1 + [CH3] (methyl radical); 91.8
C-C: C[C](C)C[Si](C)(C)C + OCC1(B(O)O)S[C](O)Cc2nscc21; 76.1
C-O: CC(C)(C[Si](C)(C)C)[C]1Cc2nscc2C(CO)(B(O)O)S1 + [OH] (hydroxyl radical); 89.2
C-C: CC(C)(C[Si](C)(C)C)C1(O)Cc2nscc2[C](B(O)O)S1 + [CH2]O; 63.9
C-O: [CH2]C1(B(O)O)SC(O)(C(C)(C)C[Si](C)(C)C)Cc2nscc21 + [OH] (hydroxyl radical); 94.6
C-B: CC(C)(C[Si](C)(C)C)C1(O)Cc2nscc2[C](CO)S1 + O[B]O; 87.4
B-O: CC(C)(C[Si](C)(C)C)C1(O)Cc2nscc2C([B]O)(CO)S1 + [OH] (hydroxyl radical); 149.4
C-H: [CH2]C(C)(C[Si](C)(C)C)C1(O)Cc2nscc2C(CO)(B(O)O)S1 + [H] (hydrogen atom); 101.6
C-H: CC(C)([CH][Si](C)(C)C)C1(O)Cc2nscc2C(CO)(B(O)O)S1 + [H] (hydrogen atom); 96.1
C-H: [CH2][Si](C)(C)CC(C)(C)C1(O)Cc2nscc2C(CO)(B(O)O)S1 + [H] (hydrogen atom); 100.7
O-H: CC(C)(C[Si](C)(C)C)C1([O])Cc2nscc2C(CO)(B(O)O)S1 + [H] (hydrogen atom); 99.9
C-H: CC(C)(C[Si](C)(C)C)C1(O)[CH]c2nscc2C(CO)(B(O)O)S1 + [H] (hydrogen atom); 88.9
C-H: CC(C)(C[Si](C)(C)C)C1(O)Cc2ns[c]c2C(CO)(B(O)O)S1 + [H] (hydrogen atom); 116.9
C-H: CC(C)(C[Si](C)(C)C)C1(O)Cc2nscc2C([CH]O)(B(O)O)S1 + [H] (hydrogen atom); 94.8
O-H: CC(C)(C[Si](C)(C)C)C1(O)Cc2nscc2C(C[O])(B(O)O)S1 + [H] (hydrogen atom); 106.7
O-H: CC(C)(C[Si](C)(C)C)C1(O)Cc2nscc2C(CO)(B([O])O)S1 + [H] (hydrogen atom); 117.9